# Geometry and vibrations (computed, gas phase, Å, at the energy minimum)

## COC(=O)n1nnc(/C=N/O)c1Cl, C5H5ClN4O3

Harmonic vibrations (cm^-1): 18, 43, 93, 97, 138, 156, 158, 190, 243, 269, 322, 332, 391, 403, 427, 492, 554, 579, 660, 732, 779, 823, 874, 957, 990, 1002, 1078, 1108, 1189, 1199, 1224, 1258, 1287, 1319, 1352, 1436, 1461, 1487, 1500, 1507, 1607, 1684, 1834, 3075, 3149, 3162, 3197, 3840
Zero-point energy: 73.9 kcal/mol
Entropy at 298.15 K (vibrations below 60 cm^-1 counted as 60): 469.5 J/(mol K)
Rotational constants (GHz): 1.744, 0.388, 0.318

18
COC(=O)n1nnc(/C=N/O)c1Cl
H -0.917 1.330 4.095
C 0.683 -1.523 -2.604
O 2.186 -2.025 -4.114
N -1.174 -1.152 -1.070
N 1.901 -1.332 -2.939
O 0.603 1.565 1.952
C -1.628 1.695 3.361
C 0.132 -0.909 -1.413
N -1.473 -0.524 0.011
H -1.421 2.738 3.138
N -0.357 0.157 0.410
H 0.021 -2.150 -3.193
C -0.358 0.957 1.584
C 0.667 -0.069 -0.470
H -2.646 1.567 3.708
Cl 2.214 0.580 -0.351
O -1.543 0.909 2.160
H 3.110 -1.813 -4.264

## C=C(/C=C/c1ccc(OC)cc1)C(F)F, C12H12F2O

Harmonic vibrations (cm^-1): 20, 45, 72, 80, 102, 145, 147, 186, 232, 244, 272, 312, 359, 378, 420, 423, 472, 519, 530, 577, 646, 647, 661, 723, 738, 780, 820, 838, 861, 876, 925, 930, 950, 975, 991, 995, 1028, 1082, 1087, 1131, 1141, 1183, 1197, 1214, 1243, 1278, 1306, 1334, 1345, 1366, 1370, 1378, 1404, 1454, 1476, 1480, 1507, 1517, 1554, 1621, 1654, 1663, 1691, 3023, 3092, 3106, 3153, 3158, 3161, 3177, 3185, 3189, 3207, 3222, 3246
Zero-point energy: 133.7 kcal/mol
Entropy at 298.15 K (vibrations below 60 cm^-1 counted as 60): 500.6 J/(mol K)
Rotational constants (GHz): 1.729, 0.218, 0.201

27
C=C(/C=C/c1ccc(OC)cc1)C(F)F
H 2.748 -0.507 2.155
H -1.933 -0.114 -4.993
C -0.291 -0.426 -3.628
H -1.166 0.804 3.293
H 1.049 0.524 6.088
H 1.503 -1.100 -4.518
C 0.010 0.030 0.194
H -1.876 0.694 0.953
C -0.458 0.491 2.542
C -0.486 -0.011 -1.179
C 0.213 -0.391 -2.263
H 0.085 -0.824 -5.671
H 2.034 -0.620 -0.195
H 1.244 -0.708 -2.156
F -1.951 1.253 -3.551
C 0.474 -0.805 -4.663
C 0.847 0.151 2.876
C -0.858 0.427 1.208
F -2.591 -0.810 -3.252
H 0.115 1.590 5.016
O 1.353 0.176 4.136
C 1.737 -0.249 1.873
C -1.705 -0.031 -3.932
H -1.515 0.301 -1.303
C 0.473 0.571 5.170
C 1.324 -0.309 0.559
H -0.380 -0.107 5.240

## C=C(/C=C\c1ccc(OC)cc1)C(F)F, C12H12F2O

Harmonic vibrations (cm^-1): 16, 29, 58, 78, 96, 127, 167, 198, 232, 250, 287, 304, 371, 403, 424, 429, 481, 518, 546, 600, 637, 663, 712, 721, 741, 772, 790, 825, 829, 850, 908, 950, 955, 986, 990, 1000, 1030, 1082, 1084, 1129, 1138, 1183, 1194, 1202, 1213, 1255, 1289, 1305, 1336, 1339, 1373, 1383, 1442, 1453, 1472, 1480, 1507, 1517, 1554, 1620, 1660, 1686, 1693, 3022, 3090, 3106, 3148, 3150, 3159, 3174, 3176, 3193, 3209, 3220, 3246
Zero-point energy: 133.6 kcal/mol
Entropy at 298.15 K (vibrations below 60 cm^-1 counted as 60): 499.9 J/(mol K)
Rotational constants (GHz): 1.631, 0.249, 0.235

27
C=C(/C=C\c1ccc(OC)cc1)C(F)F
F -0.749 1.765 3.784
C -0.245 -1.339 -2.070
C 0.088 -1.715 -0.769
H 0.995 2.718 3.661
H 0.131 -0.600 -4.698
C -0.907 -0.135 -2.282
C -1.240 0.674 -1.191
H 0.010 -1.990 -2.891
H -1.304 0.085 -5.490
H 2.078 2.405 1.667
C -0.894 0.292 0.089
H -1.169 0.918 0.926
C 0.611 1.702 3.736
H 0.598 -2.657 -0.611
C 1.050 0.826 2.607
F 1.012 1.183 4.929
C -0.204 -0.906 0.324
H 2.155 0.765 0.812
H -1.780 1.592 -1.374
C 1.804 1.359 1.643
H 0.798 -1.059 3.644
H -1.439 -1.433 -4.577
H 0.014 -2.394 1.892
O -1.282 0.335 -3.500
C 0.165 -1.341 1.681
C -0.948 -0.459 -4.622
C 0.654 -0.590 2.679

## N=C(Cl)Cc1ccccc1, C8H8ClN

Harmonic vibrations (cm^-1): 26, 48, 86, 210, 300, 374, 410, 431, 481, 492, 617, 628, 657, 711, 766, 830, 860, 903, 931, 959, 989, 1007, 1014, 1022, 1050, 1102, 1172, 1185, 1200, 1226, 1270, 1321, 1342, 1367, 1476, 1490, 1534, 1635, 1654, 1716, 3067, 3126, 3174, 3177, 3189, 3198, 3209, 3502
Zero-point energy: 88.8 kcal/mol
Entropy at 298.15 K (vibrations below 60 cm^-1 counted as 60): 396.5 J/(mol K)
Rotational constants (GHz): 2.250, 0.715, 0.632

18
N=C(Cl)Cc1ccccc1
H 0.647 -1.043 -1.984
H -0.166 0.368 1.970
C 1.322 2.045 -0.098
H 1.227 3.791 0.622
C -0.440 -0.243 1.119
H 2.250 0.311 -0.889
C -1.604 -1.000 1.151
H 2.217 0.429 0.880
Cl 0.611 2.535 -1.640
N 1.521 2.845 0.849
H -2.863 -2.372 0.080
H -2.232 -0.984 2.030
C 0.382 -0.257 -0.008
C -1.959 -1.780 0.054
C 0.018 -1.035 -1.103
C -1.147 -1.795 -1.073
C 1.637 0.580 -0.029
H -1.419 -2.396 -1.930